**Isomers, computed (isolated molecules, 298.15 K)**

**C7H13NO2 (±0.8 kJ/mol)**

isomer	relative enthalpy (kJ/mol)
CCC[C@@H](O)[C@H](O)CC#N	0
CCC[C@@H](O)[C@@H](O)CC#N	5

**C11H18 (±2 kJ/mol)**

isomer	relative enthalpy (kJ/mol)
C1C[C@@H]2CC[C@H]3CCCC23C1	0
CC(C)(C)C1=C[C@@H]2CC[C@H]1C2	79
C=C[C@H]1CC[C@H](C2CC2)CC1	144
C=C(C)/C=C/C(=C)C(C)(C)C	151
CC/C(=C\C1CCC1)C1CC1	242

**C19H34N3OP (±1.4 kJ/mol)**

isomer	relative enthalpy (kJ/mol)
C[C@@H]1C[C@H](NN)CC[C@@H]1CNC(=O)CC#C[C@H]1CC[C@H](P(C)C)C1	0
C[C@@H]1C[C@H](NN)CC[C@@H]1CNC(=O)CC#C[C@H]1CC[C@@H](P(C)C)C1	5
C[C@@H]1C[C@@H](NN)CC[C@H]1CNC(=O)CC#C[C@@H]1CC[C@@H](P(C)C)C1	6
C[C@@H]1C[C@@H](NN)CC[C@@H]1CNC(=O)CC#C[C@@H]1CC[C@@H](P(C)C)C1	6

**C8H10ClN (±1.9 kJ/mol)**

isomer	relative enthalpy (kJ/mol)
C[C@@H](Cl)c1ccc(N)cc1	0
Nc1ccc(CCCl)cc1	6
CC[C@@H](Cl)c1ccncc1	31
ClCCCc1ccncc1	31

**C6H5F3O (±1.9 kJ/mol)**

isomer	relative enthalpy (kJ/mol)
O=C/C=C/C=C/C(F)(F)F	0
CC(=O)C=C=CC(F)(F)F	42
O=CCC=C=CC(F)(F)F	77
C#C/C=C\[C@@H](O)C(F)(F)F	113
C#CC/C=C/OC(F)(F)F	121

**C12H12N2O (±3 kJ/mol)**

isomer	relative enthalpy (kJ/mol)
CCc1ccc2ccc(C(N)=O)nc2c1	0
CCc1ccc2ccc(C(N)=O)cc2n1	12
NC(=O)c1ccc(Cc2ccccc2)[nH]1	40
Cc1cc(CO)nc(-c2ccccc2)n1	85
COc1nccc(-c2ccc(C)cc2)n1	105
CC(=O)c1cc(Cc2ccccc2)[nH]n1	136
N#CC[C@@H]1CC[C@@H](c2ccncc2)C1=O	141
N#CCC(=O)Nc1cccc(C2CC2)c1	167
C=CCN(C=O)Cc1ccc(C#N)cc1	182
N#CC/C=C\[C@@H](C=O)c1ccc(N)cc1	207
COc1ccc(Cc2ccccc2)nn1	226
C=CCC/C(=N\O)c1ccc(C#N)cc1	327

**C9H11F (±1.9 kJ/mol)**

isomer	relative enthalpy (kJ/mol)
CC#C[C@@H]1C=CCC[C@H]1F	0
C#C[C@@H](C=C)C[C@@H](F)C=C	106
C#CC[C@@H]1C[C@H]1/C=C/CF	135

**C9H13N (±0.8 kJ/mol)**

isomer	relative enthalpy (kJ/mol)
C#C/C(=C\N(C)C)C1CC1	0
C#C/C(=C/N(C)C)C1CC1	6